Conformers (calculated, gas phase, atoms numbered as in the SMILES, hydrogens last, ±0.4 kJ/mol):

NCN(C(=O)N[C@H]1CC[C@@H]1CC(=O)[C@H]1CCCOC1)c1cccs1

| conformer | shape | relative energy (kJ/mol) |
| --- | --- | --- |
| 1 | H25-N1-C2-N3 -60°; N1-C2-N3-C4 -71°; C2-N3-C4-O5 -7°; N3-C4-N6-C7 168°; C4-N6-C7-C8 74°; C12 on C14 equatorial | 0.0 |
| 2 | H25-N1-C2-N3 174°; N1-C2-N3-C4 -73°; C2-N3-C4-O5 -167°; N3-C4-N6-C7 178°; C4-N6-C7-C8 179°; C12 on C14 equatorial; hydrogen bond N6-H···N1 2.14 Å | 0.8 |
| 3 | H25-N1-C2-N3 -59°; N1-C2-N3-C4 68°; C2-N3-C4-O5 -158°; N3-C4-N6-C7 173°; C4-N6-C7-C8 -176°; C12 on C14 equatorial | 13.9 |
| 4 | H25-N1-C2-N3 177°; N1-C2-N3-C4 -74°; C2-N3-C4-O5 -167°; N3-C4-N6-C7 175°; C4-N6-C7-C8 73°; C12 on C14 equatorial; hydrogen bond N6-H···N1 2.12 Å | 20.3 |

NCN(C(=O)N[C@H]1CC[C@@H]1CC(=O)[C@@H]1CCCOC1)c1cccs1

| conformer | shape | relative energy (kJ/mol) |
| --- | --- | --- |
| 1 | H25-N1-C2-N3 79°; N1-C2-N3-C4 -80°; C2-N3-C4-O5 -10°; N3-C4-N6-C7 167°; C4-N6-C7-C8 162°; C12 on C14 equatorial | 0.0 |
| 2 | H25-N1-C2-N3 79°; N1-C2-N3-C4 -75°; C2-N3-C4-O5 -8°; N3-C4-N6-C7 172°; C4-N6-C7-C8 178°; C12 on C14 equatorial | 4.5 |
| 3 | H25-N1-C2-N3 62°; N1-C2-N3-C4 -73°; C2-N3-C4-O5 3°; N3-C4-N6-C7 166°; C4-N6-C7-C8 80°; C12 on C14 axial; hydrogen bond N6-H···O13 2.13 Å | 7.1 |
| 4 | H25-N1-C2-N3 -60°; N1-C2-N3-C4 -71°; C2-N3-C4-O5 -8°; N3-C4-N6-C7 171°; C4-N6-C7-C8 75°; C12 on C14 equatorial | 13.1 |
| 5 | H25-N1-C2-N3 -177°; N1-C2-N3-C4 80°; C2-N3-C4-O5 150°; N3-C4-N6-C7 160°; C4-N6-C7-C8 158°; hydrogen bond N6-H···N1 2.09 Å | 27.3 |

NCN(C(=O)NCc1cccnc1)c1csc(Cl)c1

| conformer | shape | relative energy (kJ/mol) |
| --- | --- | --- |
| 1 | H20-N1-C2-N3 -59°; N1-C2-N3-C4 -72°; C2-N3-C4-O5 -5°; N3-C4-N6-C7 172°; C4-N6-C7-C8 -85° | 0.0 |
| 2 | H20-N1-C2-N3 -59°; N1-C2-N3-C4 -72°; C2-N3-C4-O5 -4°; N3-C4-N6-C7 170°; C4-N6-C7-C8 -86° | 3.8 |
| 3 | H20-N1-C2-N3 -60°; N1-C2-N3-C4 -72°; C2-N3-C4-O5 -5°; N3-C4-N6-C7 172°; C4-N6-C7-C8 156° | 4.8 |
| 4 | H20-N1-C2-N3 178°; N1-C2-N3-C4 -76°; C2-N3-C4-O5 -162°; N3-C4-N6-C7 179°; C4-N6-C7-C8 89°; hydrogen bond N6-H···N1 2.11 Å | 8.9 |
| 5 | H20-N1-C2-N3 65°; N1-C2-N3-C4 76°; C2-N3-C4-O5 165°; N3-C4-N6-C7 -175°; C4-N6-C7-C8 -178°; hydrogen bond N6-H···N1 2.14 Å | 11.5 |